## Conformers, computed (isolated molecules, atoms numbered as in the SMILES, hydrogens last, ±0.1 kcal/mol)

### C=C(C)[C@H]1CC[C@H]1[Si](C)(C)C

conformer	shape	ΔE (kcal/mol)
1	C1-C2-C4-C5 -2°; C6-C7-Si8-C9 170°	0.00
2	C1-C2-C4-C5 -154°; C6-C7-Si8-C9 -178°	2.86
3	C1-C2-C4-C5 153°; C6-C7-Si8-C9 176°	3.04

### C=C(C)[C@H]1CC[C@H]1c1ccc(Cl)cc1

conformer	shape	ΔE (kcal/mol)
1	C1-C2-C4-C5 -6°; C6-C7-C8-C9 32°	0.00
2	C1-C2-C4-C5 6°; C6-C7-C8-C9 -143°	0.32
3	C1-C2-C4-C5 8°; C6-C7-C8-C9 -138°	0.34
4	C1-C2-C4-C5 133°; C6-C7-C8-C9 -22°	0.59
5	C1-C2-C4-C5 151°; C6-C7-C8-C9 -176°	1.17

### C=C(C)[C@H]1CC[C@H]1c1ccc(N)cc1

conformer	shape	ΔE (kcal/mol)
1	C1-C2-C4-C5 -5°; C6-C7-C8-C9 -150°; C10-C11-N12-H28 27°	0.00
2	C1-C2-C4-C5 7°; C6-C7-C8-C9 -144°; C10-C11-N12-H28 28°	0.47
3	C1-C2-C4-C5 131°; C6-C7-C8-C9 -23°; C10-C11-N12-H28 27°	0.85
4	C1-C2-C4-C5 150°; C6-C7-C8-C9 8°; C10-C11-N12-H28 156°	1.25

### C=C(C)[C@H]1CC[C@H]1c1ccc(OC)cc1

conformer	shape	ΔE (kcal/mol)
1	C1-C2-C4-C5 -5°; C6-C7-C8-C9 32°; C10-C11-O12-C13 -1°	0.00
2	C1-C2-C4-C5 -5°; C6-C7-C8-C9 -149°; C10-C11-O12-C13 -1°	0.04
3	C1-C2-C4-C5 6°; C6-C7-C8-C9 37°; C10-C11-O12-C13 180°	0.43
4	C1-C2-C4-C5 9°; C6-C7-C8-C9 43°; C10-C11-O12-C13 180°	0.43
5	C1-C2-C4-C5 9°; C6-C7-C8-C9 -139°; C10-C11-O12-C13 -180°	0.47

### C=C(C)[C@H]1CC[C@@H]1c1ccc(OC)cc1

conformer	shape	ΔE (kcal/mol)
1	C1-C2-C4-C5 9°; C6-C7-C8-C9 -52°; C10-C11-O12-C13 -179°	0.00
2	C1-C2-C4-C5 9°; C6-C7-C8-C9 129°; C10-C11-O12-C13 179°	0.13
3	C1-C2-C4-C5 131°; C6-C7-C8-C9 17°; C10-C11-O12-C13 -1°	1.10
4	C1-C2-C4-C5 -55°; C6-C7-C8-C9 19°; C10-C11-O12-C13 -1°	2.44

### C=C(C)[C@H]1CC[C@@H]1c1ccc([N+](=O)[O-])cc1

conformer	shape	ΔE (kcal/mol)
1	C1-C2-C4-C5 11°; C6-C7-C8-C9 129°; C10-C11-N12-O13 0°	0.00
2	C1-C2-C4-C5 -116°; C6-C7-C8-C9 42°; C10-C11-N12-O13 1°	0.00
3	C1-C2-C4-C5 127°; C6-C7-C8-C9 23°; C10-C11-N12-O13 179°	0.60
4	C1-C2-C4-C5 134°; C6-C7-C8-C9 -160°; C10-C11-N12-O13 180°	0.62